Reaction thermochemistry (calculated, gas phase, 298.15 K, from a machine-learned potential, ±0.6 kcal/mol)

reaction	type	ΔH (kcal/mol)	Gibbs energy of reaction (kcal/mol)
CP(C)N1C=CCC1 + BrBr (bromine) -> CP(C)N1CCC(Br)C1Br	addition of bromine to the C=C bond	-31.4	-19.9
CP(C)N1C=CCC1 + [H][H] (hydrogen) -> CP(C)N1CCCC1	hydrogenation of the C=C bond	-23.1	-14.8
NCC1CCCC1CO + ClCl (chlorine) -> NCC1CCC(Cl)C1CO + Cl (hydrogen chloride)	chlorination of a saturated carbon	-31.2	-30.5
NCC1CCCC1CO + ClCl (chlorine) -> NCC1CCCC1(Cl)CO + Cl (hydrogen chloride)	chlorination of a saturated carbon	-33.0	-31.7
CC(=O)C=CCC(=O)O + NO (hydroxylamine) -> CC(C=CCC(=O)O)=NO + O (water)	oxime formation	-12.1	-10.7
CC(=O)C=CCC(=O)O + C=CC=C (1,3-butadiene) -> CC(=O)C1CC=CCC1CC(=O)O	Diels-Alder reaction with 1,3-butadiene	-39.1	-23.5
C=COCC(=C)OC + ClCl (chlorine) -> C=COC(Cl)C(=C)OC + Cl (hydrogen chloride)	chlorination of a saturated carbon	-30.0	-29.4
C=COCC(=C)OC + C=CC=C (1,3-butadiene) -> C=COCC1(OC)CC=CCC1	Diels-Alder reaction with 1,3-butadiene	-36.6	-21.9